Calculated acidities of [N-]=[N+]=NCC(=O)CC=O (isolated molecules, 298.15 K, machine-learned potential, ±2 kJ/mol)

ion formed: atom | deprotonation enthalpy (kJ/mol)
[N-]=[N+]=NCC(=O)[CH-]C=O: C | 1370
[N-]=[N+]=N[CH-]C(=O)CC=O: C | 1430